Calculated heats of reaction (isolated molecules, 298.15 K, ±0.7 kcal/mol):

reaction: type | ΔH (kcal/mol)
C1CC2NSCC2O1 + chlorine, ClCl ⇌ ClC12CCOC1CSN2 + hydrogen chloride, Cl: chlorination of a saturated carbon | -31.4
C1CC2NSCC2O1 + chlorine, ClCl ⇌ ClC1COC2CSNC12 + hydrogen chloride, Cl: chlorination of a saturated carbon | -26.3
CC(C)(C)c1cccc2cc(F)[nH]c12 + chlorine, ClCl ⇌ CC(C)(C)c1ccc(Cl)c2cc(F)[nH]c12 + hydrogen chloride, Cl: chlorination of the aromatic ring | -30.2
CC(C)(C)c1cccc2cc(F)[nH]c12 + chlorine, ClCl ⇌ CC(C)(CCl)c1cccc2cc(F)[nH]c12 + hydrogen chloride, Cl: chlorination of a saturated carbon | -28.2
CC(C)(C)c1cccc2cc(F)[nH]c12 + chlorine, ClCl ⇌ CC(C)(C)c1c(Cl)ccc2cc(F)[nH]c12 + hydrogen chloride, Cl: chlorination of the aromatic ring | -23.0
CC(C)(C)c1cccc2cc(F)[nH]c12 + nitric acid, O[N+](=O)[O-] ⇌ CC(C)(C)c1cccc2c([N+](=O)[O-])c(F)[nH]c12 + water, O: nitration of the aromatic ring with nitric acid | -27.3
NC1CCC(=O)C(C(=O)O)C1 ⇌ NC1CCC(=O)CC1 + carbon dioxide, O=C=O: loss of carbon dioxide | -6.0
NC1CCC(=O)C(C(=O)O)C1 + methylamine, CN ⇌ CN=C1CCC(N)CC1C(=O)O + water, O: imine formation with methylamine | -1.4
NC1CCC(=O)C(C(=O)O)C1 + hydroxylamine, NO ⇌ NC1CCC(=NO)C(C(=O)O)C1 + water, O: oxime formation | -9.8
NC1CCC(=O)C(C(=O)O)C1 + water, O ⇌ NC1CCC(O)(O)C(C(=O)O)C1: hydration of the carbonyl group | -9.2
O=C(O)C(NC1CO1)C1CO1 + water, O ⇌ O=C(O)C(NC1CO1)C(O)CO: opening of the epoxide with water | -23.6
O=C(O)C(NC1CO1)C1CO1 + chlorine, ClCl ⇌ O=C(O)C(NC1CO1)C1OC1Cl + hydrogen chloride, Cl: chlorination of a saturated carbon | -29.0
O=C(O)C(NC1CO1)C1CO1 + methylamine, CN ⇌ CNC(=O)C(NC1CO1)C1CO1 + water, O: condensation of the acid with methylamine | -9.9
O=C(O)C(NC1CO1)C1CO1 + methanol, CO ⇌ COC(=O)C(NC1CO1)C1CO1 + water, O: esterification with methanol | -3.2
Brc1cc(Br)[nH]n1 + hydrogen chloride, Cl ⇌ Clc1cc(Br)n[nH]1 + hydrogen bromide, Br: exchange of bromine for chlorine | 1.3
Brc1cc(Br)[nH]n1 + nitric acid, O[N+](=O)[O-] ⇌ O=[N+]([O-])c1c(Br)n[nH]c1Br + water, O: nitration of the aromatic ring with nitric acid | -21.1
Brc1cc(Br)[nH]n1 + chlorine, ClCl ⇌ Clc1c(Br)n[nH]c1Br + hydrogen chloride, Cl: chlorination of the aromatic ring | -24.6
Brc1cc(Br)[nH]n1 + hydrogen chloride, Cl ⇌ Clc1cc(Br)[nH]n1 + hydrogen bromide, Br: exchange of bromine for chlorine | 0.9